# Reaction enthalpies from bond strengths, computed (isolated molecules, 298.15 K, bond dissociation enthalpies in kJ/mol, ±2 kJ/mol)

CCOC(=S)CCCO + CCl -> C + OCCCC(=S)OCCCl
Broken: H-C in CCOC(=S)CCCO 430, C-Cl in CCl 350
Formed: H-C in C 438, C-Cl in OCCCC(=S)OCCCl 348
ΔH = 780 - 786 = -6 kJ/mol